**Calculated electron affinities of radicals (isolated molecules, 298.15 K, machine-learned potential, ±0.02 eV)**

radical	anion	electron affinity (eV)
O=C[CH]CC(F)(F)F	O=C[CH-]CC(F)(F)F	2.266